Computed bond dissociation enthalpies (gas phase, 298.15 K, some bonds left out, machine-learned potential, ±0.5 kcal/mol)

NC(=O)C1CCN(Cl)C(=O)C1:

{"bond": "C-N", "radicals_formed": "[NH2] (amino radical) + O=[C]C1CCN(Cl)C(=O)C1", "bond_dissociation_enthalpy_kcal_per_mol": 100.1}
{"bond": "C-C", "radicals_formed": "N[C]=O + O=C1C[CH]CCN1Cl", "bond_dissociation_enthalpy_kcal_per_mol": 86.2}
{"bond": "Cl-N", "radicals_formed": "NC(=O)C1CC[N]C(=O)C1 + [Cl] (chlorine atom)", "bond_dissociation_enthalpy_kcal_per_mol": 62.7}
{"bond": "N-H", "radicals_formed": "[NH]C(=O)C1CCN(Cl)C(=O)C1 + [H] (hydrogen atom)", "bond_dissociation_enthalpy_kcal_per_mol": 113.0}
{"bond": "C-H", "radicals_formed": "NC(=O)[C]1CCN(Cl)C(=O)C1 + [H] (hydrogen atom)", "bond_dissociation_enthalpy_kcal_per_mol": 93.0}
{"bond": "C-H", "radicals_formed": "NC(=O)C1[CH]CN(Cl)C(=O)C1 + [H] (hydrogen atom)", "bond_dissociation_enthalpy_kcal_per_mol": 101.3}
{"bond": "C-H", "radicals_formed": "NC(=O)C1C[CH]N(Cl)C(=O)C1 + [H] (hydrogen atom)", "bond_dissociation_enthalpy_kcal_per_mol": 93.3}
{"bond": "C-H", "radicals_formed": "NC(=O)C1[CH]C(=O)N(Cl)CC1 + [H] (hydrogen atom)", "bond_dissociation_enthalpy_kcal_per_mol": 94.2}

Cc1cccc(O)c1Cl:

{"bond": "C-C", "radicals_formed": "[CH3] (methyl radical) + Oc1ccc[c]c1Cl", "bond_dissociation_enthalpy_kcal_per_mol": 105.6}
{"bond": "C-O", "radicals_formed": "Cc1ccc[c]c1Cl + [OH] (hydroxyl radical)", "bond_dissociation_enthalpy_kcal_per_mol": 114.3}
{"bond": "C-Cl", "radicals_formed": "Cc1[c]c(O)ccc1 + [Cl] (chlorine atom)", "bond_dissociation_enthalpy_kcal_per_mol": 99.5}
{"bond": "C-H", "radicals_formed": "[CH2]c1cccc(O)c1Cl + [H] (hydrogen atom)", "bond_dissociation_enthalpy_kcal_per_mol": 93.6}
{"bond": "C-H", "radicals_formed": "Cc1[c]ccc(O)c1Cl + [H] (hydrogen atom)", "bond_dissociation_enthalpy_kcal_per_mol": 113.6}
{"bond": "C-H", "radicals_formed": "Cc1c[c]cc(O)c1Cl + [H] (hydrogen atom)", "bond_dissociation_enthalpy_kcal_per_mol": 113.1}
{"bond": "C-H", "radicals_formed": "Cc1cc[c]c(O)c1Cl + [H] (hydrogen atom)", "bond_dissociation_enthalpy_kcal_per_mol": 115.1}
{"bond": "O-H", "radicals_formed": "Cc1cccc([O])c1Cl + [H] (hydrogen atom)", "bond_dissociation_enthalpy_kcal_per_mol": 89.3}

CC(=O)Oc1cccc2ccc(S)cc12:

{"bond": "C-C", "radicals_formed": "[CH3] (methyl radical) + O=[C]Oc1cccc2ccc(S)cc12", "bond_dissociation_enthalpy_kcal_per_mol": 93.1}
{"bond": "C-O", "radicals_formed": "C[C]=O (acetyl radical) + [O]c1cccc2ccc(S)cc12", "bond_dissociation_enthalpy_kcal_per_mol": 69.1}
{"bond": "C-O", "radicals_formed": "CC([O])=O + Sc1ccc2ccc[c]c2c1", "bond_dissociation_enthalpy_kcal_per_mol": 100.2}
{"bond": "C-S", "radicals_formed": "CC(=O)Oc1cccc2cc[c]cc12 + [SH] (sulfanyl radical)", "bond_dissociation_enthalpy_kcal_per_mol": 88.1}
{"bond": "C-H", "radicals_formed": "[CH2]C(=O)Oc1cccc2ccc(S)cc12 + [H] (hydrogen atom)", "bond_dissociation_enthalpy_kcal_per_mol": 98.6}
{"bond": "C-H", "radicals_formed": "CC(=O)Oc1[c]ccc2ccc(S)cc12 + [H] (hydrogen atom)", "bond_dissociation_enthalpy_kcal_per_mol": 114.8}
{"bond": "C-H", "radicals_formed": "CC(=O)Oc1c[c]cc2ccc(S)cc12 + [H] (hydrogen atom)", "bond_dissociation_enthalpy_kcal_per_mol": 113.3}
{"bond": "C-H", "radicals_formed": "CC(=O)Oc1cc[c]c2ccc(S)cc12 + [H] (hydrogen atom)", "bond_dissociation_enthalpy_kcal_per_mol": 113.7}
{"bond": "C-H", "radicals_formed": "CC(=O)Oc1cccc2[c]cc(S)cc12 + [H] (hydrogen atom)", "bond_dissociation_enthalpy_kcal_per_mol": 113.3}
{"bond": "C-H", "radicals_formed": "CC(=O)Oc1cccc2c[c]c(S)cc12 + [H] (hydrogen atom)", "bond_dissociation_enthalpy_kcal_per_mol": 113.1}
{"bond": "S-H", "radicals_formed": "CC(=O)Oc1cccc2ccc([S])cc12 + [H] (hydrogen atom)", "bond_dissociation_enthalpy_kcal_per_mol": 79.7}
{"bond": "C-H", "radicals_formed": "CC(=O)Oc1cccc2ccc(S)[c]c12 + [H] (hydrogen atom)", "bond_dissociation_enthalpy_kcal_per_mol": 113.4}

COC(=O)c1ccc(C(=O)OO)cc1:

{"bond": "C-O", "radicals_formed": "[CH3] (methyl radical) + [O]C(=O)c1ccc(C(=O)OO)cc1", "bond_dissociation_enthalpy_kcal_per_mol": 88.7}
{"bond": "C-O", "radicals_formed": "C[O] (methoxy radical) + O=[C]c1ccc(C(=O)OO)cc1", "bond_dissociation_enthalpy_kcal_per_mol": 101.4}
{"bond": "C-C", "radicals_formed": "CO[C]=O + O=C(OO)c1cc[c]cc1", "bond_dissociation_enthalpy_kcal_per_mol": 107.1}
{"bond": "C-O", "radicals_formed": "COC(=O)c1ccc([C]=O)cc1 + [O]O", "bond_dissociation_enthalpy_kcal_per_mol": 82.3}
{"bond": "O-O", "radicals_formed": "COC(=O)c1ccc(C([O])=O)cc1 + [OH] (hydroxyl radical)", "bond_dissociation_enthalpy_kcal_per_mol": 45.5}
{"bond": "C-H", "radicals_formed": "[CH2]OC(=O)c1ccc(C(=O)OO)cc1 + [H] (hydrogen atom)", "bond_dissociation_enthalpy_kcal_per_mol": 99.4}
{"bond": "C-H", "radicals_formed": "COC(=O)c1[c]cc(C(=O)OO)cc1 + [H] (hydrogen atom)", "bond_dissociation_enthalpy_kcal_per_mol": 114.3}
{"bond": "C-H", "radicals_formed": "COC(=O)c1c[c]c(C(=O)OO)cc1 + [H] (hydrogen atom)", "bond_dissociation_enthalpy_kcal_per_mol": 114.2}
{"bond": "O-H", "radicals_formed": "COC(=O)c1ccc(C(=O)O[O])cc1 + [H] (hydrogen atom)", "bond_dissociation_enthalpy_kcal_per_mol": 97.5}

NC1CCC(S)C1:

{"bond": "C-N", "radicals_formed": "[NH2] (amino radical) + SC1C[CH]CC1", "bond_dissociation_enthalpy_kcal_per_mol": 84.1}
{"bond": "C-S", "radicals_formed": "NC1C[CH]CC1 + [SH] (sulfanyl radical)", "bond_dissociation_enthalpy_kcal_per_mol": 72.3}
{"bond": "N-H", "radicals_formed": "[NH]C1CCC(S)C1 + [H] (hydrogen atom)", "bond_dissociation_enthalpy_kcal_per_mol": 100.4}
{"bond": "C-H", "radicals_formed": "N[C]1CCC(S)C1 + [H] (hydrogen atom)", "bond_dissociation_enthalpy_kcal_per_mol": 90.4}
{"bond": "C-H", "radicals_formed": "NC1[CH]CC(S)C1 + [H] (hydrogen atom)", "bond_dissociation_enthalpy_kcal_per_mol": 97.7}
{"bond": "C-H", "radicals_formed": "NC1C[CH]C(S)C1 + [H] (hydrogen atom)", "bond_dissociation_enthalpy_kcal_per_mol": 96.4}
{"bond": "C-H", "radicals_formed": "NC1CC[C](S)C1 + [H] (hydrogen atom)", "bond_dissociation_enthalpy_kcal_per_mol": 91.6}
{"bond": "S-H", "radicals_formed": "NC1CCC([S])C1 + [H] (hydrogen atom)", "bond_dissociation_enthalpy_kcal_per_mol": 86.3}
{"bond": "C-H", "radicals_formed": "NC1[CH]C(S)CC1 + [H] (hydrogen atom)", "bond_dissociation_enthalpy_kcal_per_mol": 97.8}

CON=Cc1cnn[nH]1:

{"bond": "C-O", "radicals_formed": "[CH3] (methyl radical) + [O]N=Cc1cnn[nH]1", "bond_dissociation_enthalpy_kcal_per_mol": 65.1}
{"bond": "N-O", "radicals_formed": "C[O] (methoxy radical) + [N]=Cc1cnn[nH]1", "bond_dissociation_enthalpy_kcal_per_mol": 58.2}
{"bond": "C-C", "radicals_formed": "[CH]=NOC + [c]1cnn[nH]1", "bond_dissociation_enthalpy_kcal_per_mol": 122.9}
{"bond": "C-H", "radicals_formed": "[CH2]ON=Cc1cnn[nH]1 + [H] (hydrogen atom)", "bond_dissociation_enthalpy_kcal_per_mol": 98.8}
{"bond": "C-H", "radicals_formed": "CON=[C]c1cnn[nH]1 + [H] (hydrogen atom)", "bond_dissociation_enthalpy_kcal_per_mol": 108.2}
{"bond": "C-H", "radicals_formed": "CON=Cc1[c]nn[nH]1 + [H] (hydrogen atom)", "bond_dissociation_enthalpy_kcal_per_mol": 119.6}
{"bond": "N-H", "radicals_formed": "CON=CC1=CN=N[N]1 + [H] (hydrogen atom)", "bond_dissociation_enthalpy_kcal_per_mol": 101.8}

CN(C)c1cnccc1S:

{"bond": "C-N", "radicals_formed": "[CH3] (methyl radical) + C[N]c1cnccc1S", "bond_dissociation_enthalpy_kcal_per_mol": 66.9}
{"bond": "C-N", "radicals_formed": "C[N]C + Sc1[c]cncc1", "bond_dissociation_enthalpy_kcal_per_mol": 95.6}
{"bond": "C-S", "radicals_formed": "CN(C)c1[c]ccnc1 + [SH] (sulfanyl radical)", "bond_dissociation_enthalpy_kcal_per_mol": 87.2}
{"bond": "C-H", "radicals_formed": "[CH2]N(C)c1cnccc1S + [H] (hydrogen atom)", "bond_dissociation_enthalpy_kcal_per_mol": 92.6}
{"bond": "C-H", "radicals_formed": "CN(C)c1[c]nccc1S + [H] (hydrogen atom)", "bond_dissociation_enthalpy_kcal_per_mol": 105.5}
{"bond": "C-H", "radicals_formed": "CN(C)c1cn[c]cc1S + [H] (hydrogen atom)", "bond_dissociation_enthalpy_kcal_per_mol": 107.8}
{"bond": "C-H", "radicals_formed": "CN(C)c1cnc[c]c1S + [H] (hydrogen atom)", "bond_dissociation_enthalpy_kcal_per_mol": 113.1}
{"bond": "S-H", "radicals_formed": "CN(C)c1cnccc1[S] + [H] (hydrogen atom)", "bond_dissociation_enthalpy_kcal_per_mol": 82.9}

CC(=O)N1CCOC(N)C1:

{"bond": "C-C", "radicals_formed": "[CH3] (methyl radical) + NC1CN([C]=O)CCO1", "bond_dissociation_enthalpy_kcal_per_mol": 86.5}
{"bond": "C-N", "radicals_formed": "C[C]=O (acetyl radical) + NC1C[N]CCO1", "bond_dissociation_enthalpy_kcal_per_mol": 90.9}
{"bond": "C-N", "radicals_formed": "CC(=O)N1C[CH]OCC1 + [NH2] (amino radical)", "bond_dissociation_enthalpy_kcal_per_mol": 91.8}
{"bond": "C-H", "radicals_formed": "[CH2]C(=O)N1CCOC(N)C1 + [H] (hydrogen atom)", "bond_dissociation_enthalpy_kcal_per_mol": 99.1}
{"bond": "C-H", "radicals_formed": "CC(=O)N1[CH]COC(N)C1 + [H] (hydrogen atom)", "bond_dissociation_enthalpy_kcal_per_mol": 93.5}
{"bond": "C-H", "radicals_formed": "CC(=O)N1C[CH]OC(N)C1 + [H] (hydrogen atom)", "bond_dissociation_enthalpy_kcal_per_mol": 97.5}
{"bond": "C-H", "radicals_formed": "CC(=O)N1CCO[C](N)C1 + [H] (hydrogen atom)", "bond_dissociation_enthalpy_kcal_per_mol": 95.3}
{"bond": "N-H", "radicals_formed": "CC(=O)N1CCOC([NH])C1 + [H] (hydrogen atom)", "bond_dissociation_enthalpy_kcal_per_mol": 103.3}
{"bond": "C-H", "radicals_formed": "CC(=O)N1[CH]C(N)OCC1 + [H] (hydrogen atom)", "bond_dissociation_enthalpy_kcal_per_mol": 94.5}